Computed acidities (isolated molecules, 298.15 K, ±0.02 eV)

c1occ2c1COCN2

| ion formed | atom | deprotonation enthalpy (eV) |
| --- | --- | --- |
| c1occ2c1COC[N-]2 | N | 15.828 |

c1onc2c1CCCN2

| ion formed | atom | deprotonation enthalpy (eV) |
| --- | --- | --- |
| c1onc2c1CCC[N-]2 | N | 15.848 |